(AgI)12 clusters by shape (±1.7 kJ/mol), computed

| shape | neighbours per atom | length × width × height (Å) | energy above the lowest of the shapes tried (kJ/mol) |
| --- | --- | --- | --- |
| hollow cage | 3.0 | 7.8 × 7.8 × 7.8 | 23 |
| stack of 2 rings of 12 atoms | 3.0 | 9.7 × 9.5 × 4.0 | 127 |
| irregular | 3.0 | 11.9 × 4.9 × 4.8 | 0 |
| stack of 4 rings of 6 atoms | 3.5 | 9.4 × 6.3 × 5.5 | 20 |

Lowest (Å):
Ag 0.793 0.346 2.041
I -1.172 -0.835 3.773
Ag 0.454 -0.245 5.878
I -0.807 0.109 8.353
Ag 0.926 -0.547 10.303
I 0.023 -0.443 13.007
I -0.437 2.795 1.355
Ag -0.677 1.842 4.103
I -0.242 3.781 5.916
Ag 0.553 2.568 8.446
I -0.563 4.183 10.540
Ag -0.202 1.892 11.800
I 3.127 -0.849 1.515
Ag 3.485 0.885 3.508
I 3.178 -0.352 6.136
Ag 3.100 0.867 8.808
I 3.619 -1.171 10.525
Ag 2.601 0.726 12.322
Ag 1.742 3.180 2.796
I 4.066 3.541 4.012
Ag 2.140 2.317 5.835
I 3.375 3.527 8.350
Ag 2.156 3.424 10.867
I 3.415 3.103 13.220

(CsI)24 clusters by shape (±0.017 eV)

| shape | neighbours per atom | length × width × height (Å) | energy above the lowest of the shapes tried (eV) |
| --- | --- | --- | --- |
| stack of 6 rings of 8 atoms | 3.7 | 18.7 × 9.1 × 9.0 | 3.21 |
| stack of 4 rings of 12 atoms | 3.5 | 14.0 × 14.0 × 11.2 | 4.43 |
| block of 3 × 4 × 4 atoms | 4.3 | 11.5 × 11.5 × 7.6 | 0.00 |
| block of 2 × 4 × 6 atoms | 4.2 | 18.8 × 11.3 × 3.8 | 0.76 |
| stack of 8 rings of 6 atoms | 3.8 | 26.1 × 7.5 × 6.5 | 2.61 |

Lowest (Å):
atom,x,y,z
Cs,0.247,0.344,0.341
I,0.119,0.196,3.970
Cs,0.155,0.210,7.740
I,0.203,0.305,11.396
I,0.136,3.972,0.197
Cs,0.104,3.974,3.973
I,0.103,3.956,7.739
Cs,0.160,3.962,11.486
Cs,0.164,7.740,0.215
I,0.102,7.742,3.962
Cs,0.112,7.722,7.728
I,0.136,7.731,11.505
I,0.215,11.396,0.300
Cs,0.169,11.490,3.956
I,0.126,11.499,7.724
Cs,0.252,11.360,11.353
I,3.897,0.181,0.177
Cs,3.891,0.132,3.980
I,3.897,0.142,7.726
Cs,3.892,0.200,11.496
Cs,3.907,3.984,0.139
I,3.898,3.915,3.922
Cs,3.913,3.943,7.750
I,3.902,3.969,11.554
I,3.906,7.731,0.140
Cs,3.911,7.742,3.944
I,3.908,7.768,7.770
Cs,3.906,7.716,11.554
Cs,3.905,11.500,0.199
I,3.911,11.544,3.969
Cs,3.898,11.549,7.714
I,3.902,11.520,11.518
Cs,7.547,0.334,0.338
I,7.662,0.186,3.967
Cs,7.640,0.217,7.735
I,7.580,0.298,11.391
I,7.680,3.964,0.181
Cs,7.690,3.963,3.960
I,7.727,3.966,7.727
Cs,7.644,3.955,11.474
Cs,7.648,7.734,0.211
I,7.724,7.730,3.958
Cs,7.702,7.734,7.725
I,7.678,7.725,11.502
I,7.593,11.390,0.297
Cs,7.652,11.478,3.954
I,7.669,11.513,7.724
Cs,7.552,11.354,11.352

(KBr)8 clusters by shape (from a machine-learned potential, ±0.4 kcal/mol)

| shape | neighbours per atom | length × width × height (Å) | energy above the lowest (kcal/mol) |
| --- | --- | --- | --- |
| block of 2 × 2 × 4 atoms | 3.5 | 9.5 × 3.3 × 3.3 | 0.0 |
| stack of 2 rings of 8 atoms | 3.0 | 7.6 × 7.6 × 3.3 | 18.4 |

Lowest (Å):
atom,x,y,z
K,0.145,0.149,0.239
Br,-0.015,-0.021,3.353
K,0.068,0.056,6.519
Br,0.031,0.031,9.673
Br,0.037,3.246,0.168
K,0.072,3.199,3.321
Br,0.004,3.276,6.484
K,0.166,3.128,9.598
Br,3.241,0.019,0.161
K,3.204,0.061,3.314
Br,3.289,-0.034,6.479
K,3.128,0.139,9.594
K,3.134,3.116,0.237
Br,3.292,3.280,3.351
K,3.223,3.187,6.514
Br,3.264,3.236,9.666

(KF)15 clusters by shape (±0.017 eV)

shape                         neighbours per atom  length × width × height (Å)  energy above the lowest of the shapes tried (eV)
stack of 5 rings of 6 atoms   3.6                  10.1 × 5.2 × 4.5             0.54
block of 2 × 3 × 5 atoms      3.9                  10.3 × 5.2 × 2.7             0.00
stack of 3 rings of 10 atoms  3.3                  8.3 × 7.9 × 5.1              1.74

Lowest (Å):
K 0.063 0.157 0.259
F 0.067 0.080 2.749
K 0.015 0.053 5.297
F 0.057 0.077 7.846
K 0.050 0.152 10.337
F 0.043 2.654 0.180
K 0.010 2.652 2.759
F 0.034 2.651 5.300
K 0.002 2.650 7.841
F 0.035 2.649 10.420
K 0.061 5.150 0.263
F 0.066 5.225 2.754
K 0.019 5.250 5.302
F 0.064 5.223 7.850
K 0.059 5.145 10.341
F 2.480 0.167 0.278
K 2.662 0.059 2.762
F 2.551 0.084 5.299
K 2.652 0.051 7.837
F 2.467 0.155 10.321
K 2.679 2.655 0.142
F 2.631 2.653 2.728
K 2.691 2.650 5.301
F 2.623 2.645 7.874
K 2.671 2.643 10.460
F 2.478 5.143 0.282
K 2.661 5.249 2.766
F 2.555 5.216 5.303
K 2.660 5.240 7.840
F 2.476 5.132 10.324

(KI)12 clusters by shape (±1.7 kJ/mol)

| shape | neighbours per atom | length × width × height (Å) | energy above the lowest of the shapes tried (kJ/mol) |
| --- | --- | --- | --- |
| block of 2 × 2 × 6 atoms | 3.7 | 17.0 × 3.6 × 3.6 | 42 |
| block of 2 × 3 × 4 atoms | 3.8 | 10.4 × 7.0 × 3.8 | 0 |
| stack of 4 rings of 6 atoms | 3.5 | 10.3 × 7.0 × 6.1 | 60 |
| stack of 2 rings of 12 atoms | 3.0 | 12.6 × 12.5 × 3.7 | 224 |
| hollow cage | 3.0 | 10.3 × 9.6 × 8.5 | 168 |
| stack of 3 rings of 8 atoms | 3.3 | 8.4 × 8.3 × 6.9 | 116 |

Lowest (Å):
atom,x,y,z
K,0.237,0.150,0.247
I,-0.065,-0.017,3.574
K,0.104,0.072,6.985
I,-0.040,0.087,10.366
I,-0.086,3.474,0.021
K,0.046,3.473,3.504
I,-0.048,3.477,6.933
K,0.083,3.483,10.364
K,0.214,6.799,0.251
I,-0.082,6.963,3.577
K,0.100,6.883,6.986
I,-0.034,6.879,10.367
I,3.534,0.090,0.110
K,3.387,0.078,3.490
I,3.556,-0.009,6.900
K,3.257,0.157,10.225
K,3.412,3.487,0.117
I,3.536,3.484,3.548
K,3.439,3.482,6.976
I,3.584,3.481,10.459
I,3.511,6.883,0.110
K,3.371,6.889,3.490
I,3.552,6.973,6.899
K,3.263,6.806,10.225

(NaF)24 clusters by shape (±0.017 eV)

| shape | neighbours per atom | length × width × height (Å) | energy above the lowest of the shapes tried (eV) |
| --- | --- | --- | --- |
| stack of 4 rings of 12 atoms | 3.5 | 8.3 × 8.3 × 6.6 | 3.68 |
| stack of 6 rings of 8 atoms | 3.7 | 11.0 × 5.4 × 5.4 | 2.42 |
| block of 3 × 4 × 4 atoms | 4.3 | 6.8 × 6.8 × 4.6 | 0.00 |
| stack of 8 rings of 6 atoms | 3.8 | 15.3 × 4.5 × 3.9 | 2.10 |
| block of 2 × 4 × 6 atoms | 4.2 | 11.1 × 6.7 × 2.3 | 0.89 |

Lowest (Å):
atom,x,y,z
Na,0.126,0.171,0.160
F,0.013,0.041,2.294
Na,0.035,0.066,4.525
F,0.088,0.128,6.679
F,0.021,2.307,0.029
Na,-0.011,2.302,2.289
F,-0.027,2.305,4.505
Na,0.034,2.282,6.743
Na,0.051,4.538,0.055
F,-0.018,4.517,2.293
Na,-0.008,4.520,4.509
F,0.015,4.514,6.769
F,0.114,6.692,0.118
Na,0.052,6.755,2.273
F,0.024,6.779,4.504
Na,0.128,6.648,6.640
F,2.273,0.038,0.033
Na,2.269,0.006,2.310
F,2.264,-0.001,4.496
Na,2.259,0.055,6.752
Na,2.277,2.315,0.000
F,2.273,2.271,2.267
Na,2.271,2.275,4.534
F,2.264,2.311,6.811
F,2.281,4.500,-0.004
Na,2.278,4.538,2.272
F,2.276,4.541,4.538
Na,2.270,4.497,6.805
Na,2.285,6.756,0.055
F,2.282,6.815,2.311
Na,2.280,6.807,4.496
F,2.275,6.774,6.773
Na,4.419,0.164,0.167
F,4.524,0.032,2.303
Na,4.494,0.056,4.534
F,4.431,0.119,6.689
F,4.533,2.299,0.037
Na,4.557,2.293,2.297
F,4.568,2.295,4.513
Na,4.495,2.273,6.752
Na,4.512,4.530,0.062
F,4.575,4.508,2.301
Na,4.562,4.510,4.516
F,4.526,4.504,6.776
F,4.456,6.684,0.125
Na,4.513,6.747,2.280
F,4.536,6.771,4.511
Na,4.422,6.639,6.646